# Torsional energies, calculated (isolated molecules, the rest relaxed at each angle, atoms numbered as in the SMILES, hydrogens last, from a machine-learned potential, ±0.4 kJ/mol)

## CC(=O)Cc1ccc[nH]1

C2-C4-C5-C6 angle (degrees)  relative energy (kJ/mol)
0                            14.4
60                           9.8
120                          0.0
180                          2.6
240                          0.0
300                          9.8

## C[C@@H](Br)[Si](C)(C)C

C1-C2-Si4-C5 angle (degrees)  relative energy (kJ/mol)
0                             13.5
60                            0.0
120                           13.4
180                           0.0
240                           13.5
300                           0.0

## C[S@@](=O)[C@@H]1CCC1=O

C1-S2-C4-C5 angle (degrees)  relative energy (kJ/mol)
0                            33.5
60                           13.3
120                          17.9
180                          0.0
240                          13.1
300                          4.0

## Fc1ccc(C2=CCCC2)cc1

C4-C5-C6-C7 angle (degrees)  relative energy (kJ/mol)
0                            0.9
60                           7.8
120                          7.8
180                          0.9
240                          7.8
300                          7.8

## c1c[nH]c(-c2cccs2)c1

N3-C4-C5-C6 angle (degrees)  relative energy (kJ/mol)
0                            0.8
60                           4.1
120                          3.7
180                          1.3
240                          3.7
300                          4.1

## CCC(C)(C)CCl

C1-C2-C3-C4 angle (degrees)  relative energy (kJ/mol)
0                            18.4
60                           2.2
120                          20.9
180                          0.0
240                          20.9
300                          2.2